Enthalpies of isomers, computed (isolated molecules, 298.15 K)

C9H8N2S (±0.5 kcal/mol):

isomer: ΔH relative to the lowest isomer listed (kcal/mol)
CSc1ccc2ncncc2c1: 0.0
c1ccc(Cc2csnn2)cc1: 20.5
N#CC/N=C/C=C/c1cccs1: 34.5

C11H19N (±0.2 kcal/mol):

C=C/C=C/N[C@H](C=C)C(C)(C)C: 0.0
C=C/C=C\N[C@H](C=C)C(C)(C)C: 0.4

C8H10O4 (±0.5 kcal/mol):

CC(=O)[C@H]1CC[C@H](C(=O)O)C1=O: 0.0
O=C(O)C/C=C(\C(=O)O)C1CC1: 19.1
CC(=O)O/C=C\[C@H]1C[C@@H]1C(=O)O: 23.1
CC(=O)CC(O)(O)c1ccco1: 23.9
CC(=O)O[C@H]1C=C(CC(=O)O)C1: 25.6
O=C(O)CC(=O)C(=O)C1CCC1: 26.3
O=C(O)CC(=O)C(=O)CC1CC1: 29.0
CC#CC[C@H](OC(C)=O)C(=O)O: 30.5
C#CCCC(=O)OCCC(=O)O: 33.9
COC(=O)CC#CCOC(C)=O: 46.4
COC(=O)CC#CCC(=O)OC: 47.9
COC(=O)/C=C/C(=O)C[C@H]1CO1: 55.0

C12H15NO2 (±0.2 kcal/mol):

CC(=O)N[C@H]1CCC=C[C@H]1c1ccco1: 0.0
CC(=O)N[C@H]1CCC=C[C@@H]1c1ccco1: 0.4

C4H10OS (±0.3 kcal/mol):

CC(C)[C@H](O)S: 0.0
CC[C@H](O)CS: 0.2
CCCOCS: 12.4

C5H5NO4S2 (±0.5 kcal/mol):

CS(=O)(=O)c1csc(C(=O)O)n1: 0.0
CS(=O)(=O)c1nc(C(=O)O)cs1: 1.6
NS(=O)(=O)c1cc(C=O)c(S)o1: 26.1
CS(=O)(=O)c1ccc([N+](=O)[O-])s1: 79.5

C12H18N4OS (±0.3 kcal/mol):

O=C(N[C@H]1CC[C@@H]2CCCC[C@H]2C1)c1nnns1: 0.0
O=C(N[C@H]1CC[C@@H]2CCCC[C@@H]2C1)c1nnns1: 2.8
O=C(N[C@H]1CC[C@H]2CCCC[C@@H]2C1)c1nnns1: 6.5
O=C(N[C@H]1CC[C@H]2CCCC[C@H]2C1)c1nnns1: 8.6

C13H11N7O (±0.9 kcal/mol):

CC(=O)Nc1ccc2nnc(/C=C/c3c[nH]nn3)nc2c1: 0.0
N#Cc1cccc2c(CCc3nc(CO)n[nH]3)nnnc12: 8.3
O[C@H](c1cccc(/C=N/c2cccnn2)c1)c1nn[nH]n1: 25.2
c1ccc(/N=N/c2ncncc2CNc2cnon2)cc1: 52.3
C#CN(N)c1onnc1N(C)c1cnc2cccnc2c1: 84.9